Computed acidities (gas phase, 298.15 K, ±0.5 kcal/mol)

CC(=O)CN=CCN(C)C

ion formed	atom	deprotonation enthalpy (kcal/mol)
CC(=O)[CH-]N=CCN(C)C	C	350.6
[CH2-]C(=O)CN=CCN(C)C	C	363.1

CC(=O)CN=CCNC(C)=O

ion formed	atom	deprotonation enthalpy (kcal/mol)
CC(=O)[CH-]N=CCNC(C)=O	C	344.7
[CH2-]C(=O)CN=CCNC(C)=O	C	349.2
CC(=O)CN=CC[N-]C(C)=O	N	349.8
[CH2-]C(=O)NCC=NCC(C)=O	C	370.6